**Reaction energies (calculated, gas phase, 298.15 K, ±0.8 kcal/mol)**

reaction,type,heat of reaction (kcal/mol),ΔG (kcal/mol)
NCc1cccc2cc(F)[nH]c12 + nitric acid (O[N+](=O)[O-]) -> NCc1ccc([N+](=O)[O-])c2cc(F)[nH]c12 + water (O),nitration of the aromatic ring with nitric acid,-31.8,-30.3
NCc1cccc2cc(F)[nH]c12 + methane (C) -> methylamine (CN) + Cc1cccc2cc(F)[nH]c12,exchange of groups with methane,7.3,4.5
NCc1cccc2cc(F)[nH]c12 + nitric acid (O[N+](=O)[O-]) -> NCc1cccc2c([N+](=O)[O-])c(F)[nH]c12 + water (O),nitration of the aromatic ring with nitric acid,-28.0,-26.6
NCc1cccc2cc(F)[nH]c12 + chlorine (ClCl) -> NC(Cl)c1cccc2cc(F)[nH]c12 + hydrogen chloride (Cl),chlorination of a saturated carbon,-32.6,-31.8
NCc1cccc2cc(N)[nH]c12 + chlorine (ClCl) -> NCc1ccc(Cl)c2cc(N)[nH]c12 + hydrogen chloride (Cl),chlorination of the aromatic ring,-30.8,-30.3
NCc1cccc2cc(N)[nH]c12 + chlorine (ClCl) -> NCc1cccc2c(Cl)c(N)[nH]c12 + hydrogen chloride (Cl),chlorination of the aromatic ring,-29.1,-28.7
NCc1cccc2cc(N)[nH]c12 + methane (C) -> methylamine (CN) + Cc1cccc2cc(N)[nH]c12,exchange of groups with methane,7.2,4.5
NCc1cccc2cc(N)[nH]c12 + nitric acid (O[N+](=O)[O-]) -> NCc1cc([N+](=O)[O-])cc2cc(N)[nH]c12 + water (O),nitration of the aromatic ring with nitric acid,-33.7,-32.3
NCc1cccc2cc([N+](=O)[O-])[nH]c12 + 3 hydrogen ([H][H]) -> NCc1cccc2cc(N)[nH]c12 + 2 water (O),reduction of the nitro group with hydrogen,-109.0,-106.0
NCc1cccc2cc([N+](=O)[O-])[nH]c12 + nitric acid (O[N+](=O)[O-]) -> NCc1c([N+](=O)[O-])ccc2cc([N+](=O)[O-])[nH]c12 + water (O),nitration of the aromatic ring with nitric acid,-27.5,-25.9
NCc1cccc2cc([N+](=O)[O-])[nH]c12 + chlorine (ClCl) -> NCc1cccc2c(Cl)c([N+](=O)[O-])[nH]c12 + hydrogen chloride (Cl),chlorination of the aromatic ring,-24.4,-24.0
NCc1cccc2cc([N+](=O)[O-])[nH]c12 + methane (C) -> methylamine (CN) + Cc1cccc2cc([N+](=O)[O-])[nH]c12,exchange of groups with methane,6.8,4.2
Nc1cc2cccc(-c3ccccc3)c2[nH]1 + nitric acid (O[N+](=O)[O-]) -> Nc1cc2cccc(-c3ccc([N+](=O)[O-])cc3)c2[nH]1 + water (O),nitration of the aromatic ring with nitric acid,-30.9,-29.3
Nc1cc2cccc(-c3ccccc3)c2[nH]1 + chlorine (ClCl) -> Nc1cc2ccc(Cl)c(-c3ccccc3)c2[nH]1 + hydrogen chloride (Cl),chlorination of the aromatic ring,-28.5,-28.1
Nc1cc2cccc(-c3ccccc3)c2[nH]1 + nitric acid (O[N+](=O)[O-]) -> Nc1cc2cccc(-c3cccc([N+](=O)[O-])c3)c2[nH]1 + water (O),nitration of the aromatic ring with nitric acid,-31.0,-29.4
Nc1cc2cccc(-c3ccccc3)c2[nH]1 + chlorine (ClCl) -> Nc1cc2cccc(-c3cccc(Cl)c3)c2[nH]1 + hydrogen chloride (Cl),chlorination of the aromatic ring,-29.7,-29.1
Nc1cc2cccc(C(=O)O)c2[nH]1 -> Nc1cc2ccccc2[nH]1 + carbon dioxide (O=C=O),loss of carbon dioxide,1.4,-9.7
Nc1cc2cccc(C(=O)O)c2[nH]1 + methylamine (CN) -> CNC(=O)c1cccc2cc(N)[nH]c12 + water (O),condensation of the acid with methylamine,-6.2,-5.8
Nc1cc2cccc(C(=O)O)c2[nH]1 + chlorine (ClCl) -> Nc1cc2ccc(Cl)c(C(=O)O)c2[nH]1 + hydrogen chloride (Cl),chlorination of the aromatic ring,-24.0,-23.3
Nc1cc2cccc(C(=O)O)c2[nH]1 + nitric acid (O[N+](=O)[O-]) -> Nc1[nH]c2c(C(=O)O)cccc2c1[N+](=O)[O-] + water (O),nitration of the aromatic ring with nitric acid,-37.5,-35.6
Nc1cc2cccc(C(F)(F)F)c2[nH]1 + chlorine (ClCl) -> Nc1cc2ccc(Cl)c(C(F)(F)F)c2[nH]1 + hydrogen chloride (Cl),chlorination of the aromatic ring,-26.1,-25.4
Nc1cc2cccc(C(F)(F)F)c2[nH]1 + nitric acid (O[N+](=O)[O-]) -> Nc1cc2c([N+](=O)[O-])ccc(C(F)(F)F)c2[nH]1 + water (O),nitration of the aromatic ring with nitric acid,-31.5,-30.0
Nc1cc2cccc(C(F)(F)F)c2[nH]1 + methane (C) -> Cc1cccc2cc(N)[nH]c12 + fluoroform (FC(F)F),exchange of groups with methane,6.0,3.7
Nc1cc2cccc(C(F)(F)F)c2[nH]1 + chlorine (ClCl) -> Nc1cc2cc(Cl)cc(C(F)(F)F)c2[nH]1 + hydrogen chloride (Cl),chlorination of the aromatic ring,-29.3,-28.9
Nc1cc2cccc(C3CC3)c2[nH]1 + hydrogen ([H][H]) -> CCCc1cccc2cc(N)[nH]c12,opening of the three-membered ring with hydrogen,-35.6,-27.7
Nc1cc2cccc(C3CC3)c2[nH]1 + chlorine (ClCl) -> Nc1cc2cc(Cl)cc(C3CC3)c2[nH]1 + hydrogen chloride (Cl),chlorination of the aromatic ring,-29.9,-29.5
Nc1cc2cccc(C3CC3)c2[nH]1 + chlorine (ClCl) -> Nc1cc2c(Cl)ccc(C3CC3)c2[nH]1 + hydrogen chloride (Cl),chlorination of the aromatic ring,-30.7,-30.3
Nc1cc2cccc(C3CC3)c2[nH]1 + chlorine (ClCl) -> Nc1cc2cccc(C3(Cl)CC3)c2[nH]1 + hydrogen chloride (Cl),chlorination of a saturated carbon,-30.2,-29.1
Nc1cc2cccc(CO)c2[nH]1 -> Nc1cc2cccc(C=O)c2[nH]1 + hydrogen ([H][H]),loss of hydrogen from the alcohol,11.0,2.7
Nc1cc2cccc(CO)c2[nH]1 + chlorine (ClCl) -> Nc1cc2cccc(C(O)Cl)c2[nH]1 + hydrogen chloride (Cl),chlorination of a saturated carbon,-32.2,-31.6
Nc1cc2cccc(CO)c2[nH]1 + nitric acid (O[N+](=O)[O-]) -> Nc1cc2ccc([N+](=O)[O-])c(CO)c2[nH]1 + water (O),nitration of the aromatic ring with nitric acid,-30.0,-28.3
Nc1cc2cccc(CO)c2[nH]1 + chlorine (ClCl) -> Nc1[nH]c2c(CO)cccc2c1Cl + hydrogen chloride (Cl),chlorination of the aromatic ring,-28.8,-28.4